## Bond dissociation enthalpies (computed, gas phase, 298.15 K, some bonds left out, machine-learned potential, ±0.5 kcal/mol)

### CC(=O)Oc1ccn[nH]1

| bond | radicals formed | bond dissociation enthalpy (kcal/mol) |
| --- | --- | --- |
| C-O | C[C]=O (acetyl radical) + [O]c1ccn[nH]1 | 66.1 |
| C-C | [CH3] (methyl radical) + O=[C]Oc1ccn[nH]1 | 96.4 |
| C-H | [CH2]C(=O)Oc1ccn[nH]1 + [H] (hydrogen atom) | 98.2 |
| N-H | CC(=O)OC1=CC=N[N]1 + [H] (hydrogen atom) | 102.3 |
| C-O | CC([O])=O + [c]1ccn[nH]1 | 105.4 |
| C-H | CC(=O)Oc1c[c]n[nH]1 + [H] (hydrogen atom) | 117.1 |
| C-H | CC(=O)Oc1[c]cn[nH]1 + [H] (hydrogen atom) | 121.5 |

### Nc1nc(C(F)(F)F)co1

| bond | radicals formed | bond dissociation enthalpy (kcal/mol) |
| --- | --- | --- |
| N-H | [NH]c1nc(C(F)(F)F)co1 + [H] (hydrogen atom) | 91.6 |
| C-C | Nc1n[c]co1 + F[C](F)F | 115.7 |
| C-N | [NH2] (amino radical) + FC(F)(F)c1co[c]n1 | 117.2 |
| C-F | Nc1nc([C](F)F)co1 + [F] (fluorine atom) | 120.7 |
| C-H | Nc1nc(C(F)(F)F)[c]o1 + [H] (hydrogen atom) | 123.3 |

### Cc1nn([Si](C)(C)CNN)nc1NC(=O)Nc1cncnc1

| bond | radicals formed | bond dissociation enthalpy (kcal/mol) |
| --- | --- | --- |
| N-N | Cc1nn([Si](C)(C)C[NH])nc1NC(=O)Nc1cncnc1 + [NH2] (amino radical) | 62.0 |
| C-N | [CH2][Si](C)(C)n1nc(C)c(NC(=O)Nc2cncnc2)n1 + [NH]N | 63.7 |
| N-H | Cc1nn([Si](C)(C)C[N]N)nc1NC(=O)Nc1cncnc1 + [H] (hydrogen atom) | 77.8 |
| N-H | Cc1nn([Si](C)(C)CN[NH])nc1NC(=O)Nc1cncnc1 + [H] (hydrogen atom) | 81.4 |
| C-Si | Cc1nn([Si](C)C)nc1NC(=O)Nc1cncnc1 + [CH2]NN | 82.9 |
| C-N | Cc1nn([Si](C)(C)CNN)nc1[NH] + O=[C]Nc1cncnc1 | 85.9 |
| C-H | Cc1nn([Si](C)(C)[CH]NN)nc1NC(=O)Nc1cncnc1 + [H] (hydrogen atom) | 85.9 |
| C-N | Cc1nn([Si](C)(C)CNN)nc1N[C]=O + [NH]c1cncnc1 | 87.9 |
| C-H | [CH2]c1nn([Si](C)(C)CNN)nc1NC(=O)Nc1cncnc1 + [H] (hydrogen atom) | 91.6 |
| C-Si | Cc1nn([Si](C)CNN)nc1NC(=O)Nc1cncnc1 + [CH3] (methyl radical) | 94.7 |
| N-H | Cc1nn([Si](C)(C)CNN)nc1[N]C(=O)Nc1cncnc1 + [H] (hydrogen atom) | 96.6 |
| N-H | Cc1nn([Si](C)(C)CNN)nc1NC(=O)[N]c1cncnc1 + [H] (hydrogen atom) | 97.7 |
| C-H | [CH2][Si](C)(CNN)n1nc(C)c(NC(=O)Nc2cncnc2)n1 + [H] (hydrogen atom) | 101.7 |
| N-Si | CC1=N[N]N=C1NC(=O)Nc1cncnc1 + C[Si](C)CNN | 105.5 |
| C-H | Cc1nn([Si](C)(C)CNN)nc1NC(=O)Nc1[c]ncnc1 + [H] (hydrogen atom) | 106.6 |
| C-H | Cc1nn([Si](C)(C)CNN)nc1NC(=O)Nc1cn[c]nc1 + [H] (hydrogen atom) | 109.4 |
| C-N | Cc1nn([Si](C)(C)CNN)nc1NC([NH])=O + [c]1cncnc1 | 111.2 |
| C-C | [CH3] (methyl radical) + C[Si](C)(CNN)n1n[c]c(NC(=O)Nc2cncnc2)n1 | 113.2 |

### CN(C)C1CCN(C#N)C1

| bond | radicals formed | bond dissociation enthalpy (kcal/mol) |
| --- | --- | --- |
| C-N | C[N]C + N#CN1C[CH]CC1 | 77.8 |
| C-N | [CH3] (methyl radical) + C[N]C1CCN(C#N)C1 | 78.4 |
| C-H | CN(C)[C]1CCN(C#N)C1 + [H] (hydrogen atom) | 91.5 |
| C-H | CN(C)C1C[CH]N(C#N)C1 + [H] (hydrogen atom) | 92.7 |
| C-H | [CH2]N(C)C1CCN(C#N)C1 + [H] (hydrogen atom) | 93.0 |
| C-H | CN(C)C1[CH]N(C#N)CC1 + [H] (hydrogen atom) | 93.4 |
| C-H | CN(C)C1[CH]CN(C#N)C1 + [H] (hydrogen atom) | 99.2 |
| C-N | CN(C)C1CC[N]C1 + [C]#N | 108.1 |

### NC(=O)c1nc(O)c[nH]1

| bond | radicals formed | bond dissociation enthalpy (kcal/mol) |
| --- | --- | --- |
| O-H | NC(=O)c1nc([O])c[nH]1 + [H] (hydrogen atom) | 83.3 |
| N-H | NC(=O)C1=NC(O)=C[N]1 + [H] (hydrogen atom) | 92.4 |
| C-N | [NH2] (amino radical) + O=[C]c1nc(O)c[nH]1 | 104.9 |
| C-C | N[C]=O + Oc1c[nH][c]n1 | 112.2 |
| N-H | [NH]C(=O)c1nc(O)c[nH]1 + [H] (hydrogen atom) | 115.9 |
| C-O | NC(=O)c1n[c]c[nH]1 + [OH] (hydroxyl radical) | 117.1 |
| C-H | NC(=O)c1nc(O)[c][nH]1 + [H] (hydrogen atom) | 120.7 |

### C1CC2CNSC2CS1

| bond | radicals formed | bond dissociation enthalpy (kcal/mol) |
| --- | --- | --- |
| N-H | C1CC2C[N]SC2CS1 + [H] (hydrogen atom) | 78.2 |
| C-H | C1CC2CNS[C]2CS1 + [H] (hydrogen atom) | 89.0 |
| C-H | [CH]1CC2CNSC2CS1 + [H] (hydrogen atom) | 92.1 |
| C-H | [CH]1SCCC2CNSC12 + [H] (hydrogen atom) | 93.3 |
| C-H | [CH]1NSC2CSCCC12 + [H] (hydrogen atom) | 93.3 |
| C-H | C1C[C]2CNSC2CS1 + [H] (hydrogen atom) | 94.9 |
| C-H | [CH]1CSCC2SNCC12 + [H] (hydrogen atom) | 98.7 |